Calculated conformers (gas phase, atoms numbered as in the SMILES, hydrogens last, machine-learned potential, ±0.004 eV):

CC(C)[C@H]1C[C@H](Br)C[C@H](N)[C@@H]1C=O:

conformer: shape, ΔE (eV)
- 1: C1-C2-C4-C5 175°; C8-C9-N10-H28 -54°; C9-C11-C12-O13 -2°; C2 on C4 axial; Br7 on C6 equatorial; N10 on C9 equatorial; C12 on C11 axial; hydrogen bond N10-H···O13 2.28 Å, 0.000
- 2: C1-C2-C4-C5 57°; C8-C9-N10-H28 171°; C9-C11-C12-O13 -142°; C2 on C4 axial; Br7 on C6 equatorial; N10 on C9 equatorial; C12 on C11 axial, 0.069
- 3: C1-C2-C4-C5 -66°; C8-C9-N10-H28 -58°; C9-C11-C12-O13 -126°; C2 on C4 equatorial; Br7 on C6 axial; N10 on C9 axial; C12 on C11 equatorial, 0.101
- 4: C1-C2-C4-C5 -79°; C8-C9-N10-H28 -52°; C9-C11-C12-O13 -11°; C2 on C4 axial; Br7 on C6 equatorial; N10 on C9 equatorial; C12 on C11 axial; hydrogen bond N10-H···O13 2.27 Å, 0.130
- 5: C1-C2-C4-C5 157°; C8-C9-N10-H28 -68°; C9-C11-C12-O13 -7°; C2 on C4 axial; Br7 on C6 equatorial; N10 on C9 equatorial; C12 on C11 axial; hydrogen bond N10-H···O13 2.27 Å, 0.181

CC(C)[C@H]1C[C@H](Br)C[C@@H](N)[C@H]1C=O:

- 1: C1-C2-C4-C5 -172°; C8-C9-N10-H28 -56°; C9-C11-C12-O13 97°; C2 on C4 equatorial; Br7 on C6 axial; N10 on C9 equatorial; C12 on C11 axial, 0.000
- 2: C1-C2-C4-C5 62°; C8-C9-N10-H28 -173°; C9-C11-C12-O13 12°; C2 on C4 equatorial; Br7 on C6 axial; N10 on C9 equatorial; C12 on C11 axial, 0.011
- 3: C1-C2-C4-C5 -179°; C8-C9-N10-H28 49°; C9-C11-C12-O13 33°; C2 on C4 equatorial; Br7 on C6 axial; N10 on C9 equatorial; C12 on C11 axial, 0.037
- 4: C1-C2-C4-C5 179°; C8-C9-N10-H28 -171°; C9-C11-C12-O13 -4°; C2 on C4 axial; Br7 on C6 equatorial; N10 on C9 axial; C12 on C11 equatorial, 0.055
- 5: C1-C2-C4-C5 174°; C8-C9-N10-H28 -174°; C9-C11-C12-O13 -90°; C2 on C4 equatorial; Br7 on C6 axial; N10 on C9 equatorial; C12 on C11 axial, 0.087

COC(=O)[C@]12CCCS[C@]1(C(=O)Oc1ccccc1)SCN[C@H]2F:

- 1: C1-O2-C3-O4 -5°; O2-C3-C5-C6 75°; S9-C10-C11-O12 74°; C10-C11-O13-C14 178°; C11-O13-C14-C15 -112°; C3 on C5 axial; C23 on C5 equatorial; C11 on C10 axial; S20 on C10 equatorial; C3 on C5 axial; C6 on C5 equatorial; S9 on C10 equatorial; C11 on C10 axial; F24 on C23 axial; hydrogen bond N22-H···O4 2.25 Å, 0.000
- 2: C1-O2-C3-O4 -7°; O2-C3-C5-C6 76°; S9-C10-C11-O12 -106°; C10-C11-O13-C14 -178°; C11-O13-C14-C15 -93°; C3 on C5 axial; C23 on C5 equatorial; C11 on C10 axial; S20 on C10 equatorial; C3 on C5 axial; C6 on C5 equatorial; S9 on C10 equatorial; C11 on C10 axial; F24 on C23 axial; hydrogen bond N22-H···O4 2.27 Å, 0.016
- 3: C1-O2-C3-O4 1°; O2-C3-C5-C6 -101°; S9-C10-C11-O12 74°; C10-C11-O13-C14 179°; C11-O13-C14-C15 68°; C3 on C5 axial; C23 on C5 equatorial; C11 on C10 axial; S20 on C10 equatorial; C3 on C5 axial; C6 on C5 equatorial; S9 on C10 equatorial; C11 on C10 axial; F24 on C23 axial, 0.082
- 4: C1-O2-C3-O4 1°; O2-C3-C5-C6 -103°; S9-C10-C11-O12 -106°; C10-C11-O13-C14 -179°; C11-O13-C14-C15 -78°; C3 on C5 axial; C23 on C5 equatorial; C11 on C10 axial; S20 on C10 equatorial; C3 on C5 axial; C6 on C5 equatorial; S9 on C10 equatorial; C11 on C10 axial; F24 on C23 axial, 0.103
- 5: C1-O2-C3-O4 9°; O2-C3-C5-C6 169°; S9-C10-C11-O12 -14°; C10-C11-O13-C14 177°; C11-O13-C14-C15 128°; C3 on C5 axial; C23 on C5 equatorial; C11 on C10 axial; S20 on C10 equatorial; C3 on C5 axial; C6 on C5 equatorial; S9 on C10 equatorial; C11 on C10 axial; F24 on C23 axial, 0.201

COC(=O)[C@]12CCCS[C@]1(C(=O)Oc1ccccc1)SCN[C@@H]2F:

- 1: C1-O2-C3-O4 -1°; O2-C3-C5-C6 -6°; S9-C10-C11-O12 154°; C10-C11-O13-C14 -169°; C11-O13-C14-C15 66°; C3 on C5 axial; C23 on C5 equatorial; C11 on C10 axial; S20 on C10 equatorial; C3 on C5 axial; C6 on C5 equatorial; S9 on C10 equatorial; C11 on C10 axial; F24 on C23 equatorial; hydrogen bond N22-H···O4 2.14 Å, 0.000
- 2: C1-O2-C3-O4 0°; O2-C3-C5-C6 -5°; S9-C10-C11-O12 154°; C10-C11-O13-C14 -170°; C11-O13-C14-C15 -74°; C3 on C5 axial; C23 on C5 equatorial; C11 on C10 axial; S20 on C10 equatorial; C3 on C5 axial; C6 on C5 equatorial; S9 on C10 equatorial; C11 on C10 axial; F24 on C23 equatorial; hydrogen bond N22-H···O4 2.13 Å, 0.003
- 3: C1-O2-C3-O4 2°; O2-C3-C5-C6 -17°; S9-C10-C11-O12 149°; C10-C11-O13-C14 -169°; C11-O13-C14-C15 -119°, 0.057
- 4: C1-O2-C3-O4 -1°; O2-C3-C5-C6 -8°; S9-C10-C11-O12 -16°; C10-C11-O13-C14 170°; C11-O13-C14-C15 -59°; C3 on C5 axial; C23 on C5 equatorial; C11 on C10 axial; S20 on C10 equatorial; C3 on C5 axial; C6 on C5 equatorial; S9 on C10 equatorial; C11 on C10 axial; F24 on C23 equatorial; hydrogen bond N22-H···O4 2.10 Å, 0.103
- 5: C1-O2-C3-O4 6°; O2-C3-C5-C6 172°; S9-C10-C11-O12 -15°; C10-C11-O13-C14 171°; C11-O13-C14-C15 126°; C3 on C5 axial; C23 on C5 equatorial; C11 on C10 axial; S20 on C10 equatorial; C3 on C5 axial; C6 on C5 equatorial; S9 on C10 equatorial; C11 on C10 axial; F24 on C23 equatorial, 0.106

COC(=O)[C@]12CCCS[C@@]1(C(=O)Oc1ccccc1)SCN[C@@H]2F:

- 1: C1-O2-C3-O4 1°; O2-C3-C5-C6 149°; S9-C10-C11-O12 4°; C10-C11-O13-C14 175°; C11-O13-C14-C15 59°; C3 on C5 axial; C23 on C5 equatorial; C11 on C10 equatorial; S20 on C10 axial; C3 on C5 equatorial; C6 on C5 axial; S9 on C10 equatorial; C11 on C10 axial; F24 on C23 axial, 0.000
- 2: C1-O2-C3-O4 4°; O2-C3-C5-C6 -46°; S9-C10-C11-O12 -175°; C10-C11-O13-C14 -178°; C11-O13-C14-C15 -114°, 0.003
- 3: C1-O2-C3-O4 3°; O2-C3-C5-C6 -67°; S9-C10-C11-O12 -78°; C10-C11-O13-C14 178°; C11-O13-C14-C15 -71°; C3 on C5 equatorial; C23 on C5 axial; C11 on C10 axial; S20 on C10 equatorial; C3 on C5 axial; C6 on C5 equatorial; S9 on C10 axial; C11 on C10 equatorial; F24 on C23 equatorial, 0.021
- 4: C1-O2-C3-O4 4°; O2-C3-C5-C6 -52°; S9-C10-C11-O12 -80°; C10-C11-O13-C14 179°; C11-O13-C14-C15 109°, 0.108
- 5: C1-O2-C3-O4 -1°; O2-C3-C5-C6 123°; S9-C10-C11-O12 -83°; C10-C11-O13-C14 -174°; C11-O13-C14-C15 68°; C3 on C5 equatorial; C23 on C5 axial; C11 on C10 axial; S20 on C10 equatorial; C3 on C5 axial; C6 on C5 equatorial; S9 on C10 axial; C11 on C10 equatorial; F24 on C23 equatorial, 0.115